Reaction enthalpies from bond strengths, calculated (isolated molecules, 298.15 K, bond dissociation enthalpies in kcal/mol, from a machine-learned potential, ±0.6 kcal/mol):

CC(C)CC(=O)N(C)CC(N)=O + CCl → CN(CC(N)=O)C(=O)CC(C)(C)C + Cl; broken C-H in CC(C)CC(=O)N(C)CC(N)=O 96.7, C-Cl in CCl 83.6; formed C-C in CN(CC(N)=O)C(=O)CC(C)(C)C 86.0, H-Cl in Cl 103.0; ΔH 180.3 - 189.0 = -8.7 kcal/mol

CC(C)CC(=O)N(C)CC1CC1 + C → CCN(C)C(=O)CC(C)C + C1CC1; broken C-C in CC(C)CC(=O)N(C)CC1CC1 90.7, C-H in C 104.7; formed C-C in CCN(C)C(=O)CC(C)C 81.4, C-H in C1CC1 108.7; ΔH 195.4 - 190.1 = 5.3 kcal/mol